## Bond dissociation enthalpies (computed, gas phase, 298.15 K, some bonds left out, machine-learned potential, ±2 kJ/mol)

### CP(C)C(Br)CCc1ccncc1

{"bond": "C-P", "radicals_formed": "methyl radical, [CH3] + C[P]C(Br)CCc1ccncc1", "bond_dissociation_enthalpy_kj_per_mol": 309}
{"bond": "C-P", "radicals_formed": "C[P]C + Br[CH]CCc1ccncc1", "bond_dissociation_enthalpy_kj_per_mol": 301}
{"bond": "C-Br", "radicals_formed": "CP(C)[CH]CCc1ccncc1 + bromine atom, [Br]", "bond_dissociation_enthalpy_kj_per_mol": 281}
{"bond": "C-C", "radicals_formed": "CP(C)[CH]Br + [CH2]Cc1ccncc1", "bond_dissociation_enthalpy_kj_per_mol": 361}
{"bond": "C-C", "radicals_formed": "[CH2]C(Br)P(C)C + [CH2]c1ccncc1", "bond_dissociation_enthalpy_kj_per_mol": 321}
{"bond": "C-C", "radicals_formed": "[CH2]CC(Br)P(C)C + [c]1ccncc1", "bond_dissociation_enthalpy_kj_per_mol": 432}
{"bond": "C-H", "radicals_formed": "[CH2]P(C)C(Br)CCc1ccncc1 + hydrogen atom, [H]", "bond_dissociation_enthalpy_kj_per_mol": 413}
{"bond": "C-H", "radicals_formed": "CP(C)[C](Br)CCc1ccncc1 + hydrogen atom, [H]", "bond_dissociation_enthalpy_kj_per_mol": 385}
{"bond": "C-H", "radicals_formed": "CP(C)C(Br)[CH]Cc1ccncc1 + hydrogen atom, [H]", "bond_dissociation_enthalpy_kj_per_mol": 399}
{"bond": "C-H", "radicals_formed": "CP(C)C(Br)C[CH]c1ccncc1 + hydrogen atom, [H]", "bond_dissociation_enthalpy_kj_per_mol": 372}
{"bond": "C-H", "radicals_formed": "CP(C)C(Br)CCc1[c]cncc1 + hydrogen atom, [H]", "bond_dissociation_enthalpy_kj_per_mol": 469}
{"bond": "C-H", "radicals_formed": "CP(C)C(Br)CCc1c[c]ncc1 + hydrogen atom, [H]", "bond_dissociation_enthalpy_kj_per_mol": 445}

### C=CC1CCC(C=C)CC1

{"bond": "C-C", "radicals_formed": "vinyl radical, [CH]=C + C=CC1CC[CH]CC1", "bond_dissociation_enthalpy_kj_per_mol": 418}
{"bond": "C-H", "radicals_formed": "[CH]=CC1CCC(C=C)CC1 + hydrogen atom, [H]", "bond_dissociation_enthalpy_kj_per_mol": 464}
{"bond": "C-H", "radicals_formed": "C=[C]C1CCC(C=C)CC1 + hydrogen atom, [H]", "bond_dissociation_enthalpy_kj_per_mol": 451}
{"bond": "C-H", "radicals_formed": "C=C[C]1CCC(C=C)CC1 + hydrogen atom, [H]", "bond_dissociation_enthalpy_kj_per_mol": 352}
{"bond": "C-H", "radicals_formed": "C=CC1[CH]CC(C=C)CC1 + hydrogen atom, [H]", "bond_dissociation_enthalpy_kj_per_mol": 416}

### ONC1(F)CCCC1

{"bond": "N-O", "radicals_formed": "hydroxyl radical, [OH] + [NH]C1(F)CCCC1", "bond_dissociation_enthalpy_kj_per_mol": 263}
{"bond": "C-N", "radicals_formed": "[NH]O + F[C]1CCCC1", "bond_dissociation_enthalpy_kj_per_mol": 317}
{"bond": "C-F", "radicals_formed": "ON[C]1CCCC1 + fluorine atom, [F]", "bond_dissociation_enthalpy_kj_per_mol": 479}
{"bond": "O-H", "radicals_formed": "[O]NC1(F)CCCC1 + hydrogen atom, [H]", "bond_dissociation_enthalpy_kj_per_mol": 326}
{"bond": "N-H", "radicals_formed": "O[N]C1(F)CCCC1 + hydrogen atom, [H]", "bond_dissociation_enthalpy_kj_per_mol": 357}
{"bond": "C-H", "radicals_formed": "ONC1(F)[CH]CCC1 + hydrogen atom, [H]", "bond_dissociation_enthalpy_kj_per_mol": 412}
{"bond": "C-H", "radicals_formed": "ONC1(F)C[CH]CC1 + hydrogen atom, [H]", "bond_dissociation_enthalpy_kj_per_mol": 406}

### C=CCc1ccc(CC=C)o1

{"bond": "C-C", "radicals_formed": "vinyl radical, [CH]=C + [CH2]c1ccc(CC=C)o1", "bond_dissociation_enthalpy_kj_per_mol": 354}
{"bond": "C-C", "radicals_formed": "allyl radical, [CH2]C=C + C=CCc1cc[c]o1", "bond_dissociation_enthalpy_kj_per_mol": 406}
{"bond": "C-H", "radicals_formed": "[CH]=CCc1ccc(CC=C)o1 + hydrogen atom, [H]", "bond_dissociation_enthalpy_kj_per_mol": 468}
{"bond": "C-H", "radicals_formed": "C=[C]Cc1ccc(CC=C)o1 + hydrogen atom, [H]", "bond_dissociation_enthalpy_kj_per_mol": 454}
{"bond": "C-H", "radicals_formed": "C=C[CH]c1ccc(CC=C)o1 + hydrogen atom, [H]", "bond_dissociation_enthalpy_kj_per_mol": 316}
{"bond": "C-H", "radicals_formed": "C=CCc1[c]cc(CC=C)o1 + hydrogen atom, [H]", "bond_dissociation_enthalpy_kj_per_mol": 502}

### COC(=O)C(N)C(=O)NC[SiH3]

{"bond": "C-O", "radicals_formed": "methoxy radical, C[O] + NC([C]=O)C(=O)NC[SiH3]", "bond_dissociation_enthalpy_kj_per_mol": 424}
{"bond": "C-C", "radicals_formed": "CO[C]=O + N[CH]C(=O)NC[SiH3]", "bond_dissociation_enthalpy_kj_per_mol": 319}
{"bond": "C-N", "radicals_formed": "COC(=O)[CH]C(=O)NC[SiH3] + amino radical, [NH2]", "bond_dissociation_enthalpy_kj_per_mol": 329}
{"bond": "C-C", "radicals_formed": "COC(=O)[CH]N + O=[C]NC[SiH3]", "bond_dissociation_enthalpy_kj_per_mol": 291}
{"bond": "C-N", "radicals_formed": "COC(=O)C(N)[C]=O + [NH]C[SiH3]", "bond_dissociation_enthalpy_kj_per_mol": 402}
{"bond": "C-N", "radicals_formed": "COC(=O)C(N)C([NH])=O + [CH2][SiH3]", "bond_dissociation_enthalpy_kj_per_mol": 392}
{"bond": "C-Si", "radicals_formed": "[CH2]NC(=O)C(N)C(=O)OC + [SiH3]", "bond_dissociation_enthalpy_kj_per_mol": 320}
{"bond": "C-H", "radicals_formed": "[CH2]OC(=O)C(N)C(=O)NC[SiH3] + hydrogen atom, [H]", "bond_dissociation_enthalpy_kj_per_mol": 418}
{"bond": "C-H", "radicals_formed": "COC(=O)[C](N)C(=O)NC[SiH3] + hydrogen atom, [H]", "bond_dissociation_enthalpy_kj_per_mol": 298}
{"bond": "N-H", "radicals_formed": "COC(=O)C([NH])C(=O)NC[SiH3] + hydrogen atom, [H]", "bond_dissociation_enthalpy_kj_per_mol": 427}
{"bond": "N-H", "radicals_formed": "COC(=O)C(N)C(=O)[N]C[SiH3] + hydrogen atom, [H]", "bond_dissociation_enthalpy_kj_per_mol": 442}
{"bond": "C-H", "radicals_formed": "COC(=O)C(N)C(=O)N[CH][SiH3] + hydrogen atom, [H]", "bond_dissociation_enthalpy_kj_per_mol": 368}
{"bond": "Si-H", "radicals_formed": "COC(=O)C(N)C(=O)NC[SiH2] + hydrogen atom, [H]", "bond_dissociation_enthalpy_kj_per_mol": 386}

### CSCN(C)C(=O)CN

{"bond": "C-S", "radicals_formed": "methyl radical, [CH3] + CN(C[S])C(=O)CN", "bond_dissociation_enthalpy_kj_per_mol": 313}
{"bond": "C-S", "radicals_formed": "C[S] + [CH2]N(C)C(=O)CN", "bond_dissociation_enthalpy_kj_per_mol": 277}
{"bond": "C-N", "radicals_formed": "[CH2]SC + C[N]C(=O)CN", "bond_dissociation_enthalpy_kj_per_mol": 348}
{"bond": "C-N", "radicals_formed": "CSC[N]C(=O)CN + methyl radical, [CH3]", "bond_dissociation_enthalpy_kj_per_mol": 373}
{"bond": "C-N", "radicals_formed": "C[N]CSC + NC[C]=O", "bond_dissociation_enthalpy_kj_per_mol": 380}
{"bond": "C-C", "radicals_formed": "CSCN(C)[C]=O + [CH2]N", "bond_dissociation_enthalpy_kj_per_mol": 329}
{"bond": "C-N", "radicals_formed": "[CH2]C(=O)N(C)CSC + amino radical, [NH2]", "bond_dissociation_enthalpy_kj_per_mol": 347}
{"bond": "C-H", "radicals_formed": "[CH2]SCN(C)C(=O)CN + hydrogen atom, [H]", "bond_dissociation_enthalpy_kj_per_mol": 394}
{"bond": "C-H", "radicals_formed": "CS[CH]N(C)C(=O)CN + hydrogen atom, [H]", "bond_dissociation_enthalpy_kj_per_mol": 384}
{"bond": "C-H", "radicals_formed": "[CH2]N(CSC)C(=O)CN + hydrogen atom, [H]", "bond_dissociation_enthalpy_kj_per_mol": 390}
{"bond": "C-H", "radicals_formed": "CSCN(C)C(=O)[CH]N + hydrogen atom, [H]", "bond_dissociation_enthalpy_kj_per_mol": 337}
{"bond": "N-H", "radicals_formed": "CSCN(C)C(=O)C[NH] + hydrogen atom, [H]", "bond_dissociation_enthalpy_kj_per_mol": 418}

### CC(=O)CNC(=O)NCc1ccccc1

{"bond": "C-C", "radicals_formed": "methyl radical, [CH3] + O=[C]CNC(=O)NCc1ccccc1", "bond_dissociation_enthalpy_kj_per_mol": 363}
{"bond": "C-C", "radicals_formed": "acetyl radical, C[C]=O + [CH2]NC(=O)NCc1ccccc1", "bond_dissociation_enthalpy_kj_per_mol": 332}
{"bond": "C-N", "radicals_formed": "[CH2]C(C)=O + [NH]C(=O)NCc1ccccc1", "bond_dissociation_enthalpy_kj_per_mol": 362}
{"bond": "C-N", "radicals_formed": "CC(=O)C[NH] + O=[C]NCc1ccccc1", "bond_dissociation_enthalpy_kj_per_mol": 400}
{"bond": "C-N", "radicals_formed": "CC(=O)CN[C]=O + [NH]Cc1ccccc1", "bond_dissociation_enthalpy_kj_per_mol": 399}
{"bond": "C-N", "radicals_formed": "CC(=O)CNC([NH])=O + benzyl radical, [CH2]c1ccccc1", "bond_dissociation_enthalpy_kj_per_mol": 331}
{"bond": "C-C", "radicals_formed": "[CH2]NC(=O)NCC(C)=O + phenyl radical, [c]1ccccc1", "bond_dissociation_enthalpy_kj_per_mol": 404}
{"bond": "C-H", "radicals_formed": "[CH2]C(=O)CNC(=O)NCc1ccccc1 + hydrogen atom, [H]", "bond_dissociation_enthalpy_kj_per_mol": 403}
{"bond": "C-H", "radicals_formed": "CC(=O)[CH]NC(=O)NCc1ccccc1 + hydrogen atom, [H]", "bond_dissociation_enthalpy_kj_per_mol": 335}
{"bond": "N-H", "radicals_formed": "CC(=O)C[N]C(=O)NCc1ccccc1 + hydrogen atom, [H]", "bond_dissociation_enthalpy_kj_per_mol": 436}
{"bond": "N-H", "radicals_formed": "CC(=O)CNC(=O)[N]Cc1ccccc1 + hydrogen atom, [H]", "bond_dissociation_enthalpy_kj_per_mol": 430}
{"bond": "C-H", "radicals_formed": "CC(=O)CNC(=O)N[CH]c1ccccc1 + hydrogen atom, [H]", "bond_dissociation_enthalpy_kj_per_mol": 347}
{"bond": "C-H", "radicals_formed": "CC(=O)CNC(=O)NCc1[c]cccc1 + hydrogen atom, [H]", "bond_dissociation_enthalpy_kj_per_mol": 470}
{"bond": "C-H", "radicals_formed": "CC(=O)CNC(=O)NCc1c[c]ccc1 + hydrogen atom, [H]", "bond_dissociation_enthalpy_kj_per_mol": 471}
{"bond": "C-H", "radicals_formed": "CC(=O)CNC(=O)NCc1cc[c]cc1 + hydrogen atom, [H]", "bond_dissociation_enthalpy_kj_per_mol": 472}

### NCc1csc(Br)n1

{"bond": "C-N", "radicals_formed": "amino radical, [NH2] + [CH2]c1csc(Br)n1", "bond_dissociation_enthalpy_kj_per_mol": 311}
{"bond": "C-C", "radicals_formed": "[CH2]N + Brc1n[c]cs1", "bond_dissociation_enthalpy_kj_per_mol": 418}
{"bond": "C-Br", "radicals_formed": "NCc1cs[c]n1 + bromine atom, [Br]", "bond_dissociation_enthalpy_kj_per_mol": 328}
{"bond": "N-H", "radicals_formed": "[NH]Cc1csc(Br)n1 + hydrogen atom, [H]", "bond_dissociation_enthalpy_kj_per_mol": 418}
{"bond": "C-H", "radicals_formed": "N[CH]c1csc(Br)n1 + hydrogen atom, [H]", "bond_dissociation_enthalpy_kj_per_mol": 334}
{"bond": "C-H", "radicals_formed": "NCc1[c]sc(Br)n1 + hydrogen atom, [H]", "bond_dissociation_enthalpy_kj_per_mol": 495}